One bond to hydrogen stretched or pressed: calculated positions (Å) and forces (kJ/mol/Å, ±0.9); atoms in the order of the SMILES, hydrogens last

| molecule | bond | relaxed length (Å) | length (Å) | force on H, away from its neighbour (kJ/mol/Å) | energy above the relaxed shape (kJ/mol) |
| --- | --- | --- | --- | --- | --- |
| C=C[C@@H](Br)O/C=C\CC(=O)O | C8–H19 | 1.095 | 1.423 | -412.3 | 92.6 |
| CC[C@@H](CO)[C@H]1CO1 | C2–H13 | 1.093 | 1.312 | -365.8 | 49.0 |

C=C[C@@H](Br)O/C=C\CC(=O)O

atom x y z Fx Fy Fz
C1 -1.563 -2.855 -0.649 -0.5 0.7 -0.6
C2 -2.140 -2.298 0.413 -0.7 0.5 0.4
C3 -1.886 -0.902 0.849 -1.5 -0.5 1.4
Br4 -1.201 -0.959 2.724 -0.5 0.3 -1.0
O5 -0.979 -0.275 0.026 2.2 5.4 -1.0
C6 -0.886 1.087 0.184 -5.7 -12.7 3.2
C7 0.222 1.735 -0.152 25.5 -5.5 -30.7
C8 1.452 1.050 -0.651 -27.7 -12.2 -317.9
C9 2.708 1.799 -0.301 2.7 -4.4 -42.7
O10 2.771 2.923 0.123 -5.7 -1.9 4.1
O11 3.803 1.052 -0.550 -0.5 1.0 4.3
H12 -0.860 -2.305 -1.256 0.8 0.0 -0.4
H13 -1.790 -3.873 -0.925 0.0 -0.6 0.4
H14 -2.841 -2.846 1.027 0.6 0.1 -0.1
H15 -2.802 -0.322 0.958 -0.1 -0.1 -0.1
H16 -1.772 1.576 0.567 0.5 0.1 2.0
H17 0.236 2.810 -0.056 1.7 0.9 -1.4
H18 1.524 0.034 -0.266 -1.7 -4.4 -31.9
H19 1.439 0.932 -2.069 11.2 33.7 410.8
H20 4.563 1.603 -0.326 -0.5 -0.4 1.5

CC[C@@H](CO)[C@H]1CO1

atom x y z Fx Fy Fz
C1 0.166 -0.852 -2.095 3.1 21.6 -2.3
C2 1.023 -0.134 -1.061 44.2 282.5 -90.4
C3 0.405 -0.115 0.336 5.7 23.7 -12.4
C4 1.350 0.535 1.341 1.0 3.0 0.1
O5 0.949 0.340 2.681 -2.9 -2.5 2.2
C6 -0.907 0.621 0.315 -5.6 1.4 1.0
C7 -2.197 -0.058 0.389 3.0 -0.9 2.0
O8 -1.668 0.613 1.538 1.2 -1.0 -0.6
H9 0.661 -0.877 -3.063 1.1 -0.2 -2.2
H10 -0.798 -0.363 -2.227 -0.8 0.0 -0.3
H11 -0.025 -1.882 -1.790 2.7 -0.2 5.1
H12 2.000 -0.618 -0.999 3.8 20.3 -5.9
H13 1.244 1.100 -1.448 -58.9 -343.9 109.9
H14 0.223 -1.142 0.668 2.1 -3.2 -3.7
H15 2.343 0.095 1.249 -0.4 0.4 -0.7
H16 1.440 1.604 1.110 -0.3 -1.5 -0.5
H17 -0.004 0.468 2.721 2.1 0.6 -0.1
H18 -0.879 1.600 -0.156 1.7 -0.9 -0.2
H19 -3.077 0.406 -0.034 -2.1 1.0 -1.3
H20 -2.214 -1.138 0.463 -0.4 -0.1 0.2